Heats of reaction (calculated, isolated molecules, 298.15 K, ±3 kJ/mol)

reaction: heat of reaction (kJ/mol), Gibbs energy of reaction (kJ/mol), log10 K
- NCCC=CCO + O -> NCCCC(O)CO: -57, -9, 1.6
- NCCC=CCO -> NCCC=CC=O + [H][H]: 62, 21, -3.6
- NCCC=CCO + C -> C=CCO + CCCN: 29, 15, -2.7
- NCCC=CCO + ClCl -> NCC(Cl)C=CCO + Cl: -126, -125, 21.8
- NCCC=CCO + Br -> NCCC(Br)CCO: -67, -27, 4.7
- NCCC=CCO + ClCl -> NCCC=CC(O)Cl + Cl: -133, -135, 23.7
- NCCC=CCO + O -> NCCC(O)CCO: -56, -8, 1.4
- NCCC=CCO + Cl -> NCCCC(Cl)CO: -66, -25, 4.4
- NC(=O)CC(=O)OCCO -> C=COC(=O)CC(N)=O + O: 41, -11, 2.0
- NC(=O)CC(=O)OCCO + ClCl -> NC(=O)CC(=O)OC(Cl)CO + Cl: -117, -116, 20.4
- NC(=O)CC(=O)OCCO + O -> N + O=C(O)CC(=O)OCCO: 9, 7, -1.2
- NC(=O)CC(=O)OCCO + C -> CCO + COC(=O)CC(N)=O: 24, 9, -1.5
- NC(=O)CC(=O)OCCO + O -> NC(=O)CC(=O)O + OCCO: 18, 6, -1.1
- NC(=O)CC(=O)OCCO + ClCl -> NC(=O)CC(=O)OCC(O)Cl + Cl: -138, -137, 24.1
- NC(=O)CC(=O)OCCO + C -> CCC(N)=O + O=COCCO: 43, 26, -4.6
- NC(=O)CC(=O)OCCO -> NC(=O)CC(=O)OCC=O + [H][H]: 83, 44, -7.7
- OCc1ccc(-c2ccccc2)o1 + C -> CO + Cc1ccc(-c2ccccc2)o1: 15, 7, -1.2
- OCc1ccc(-c2ccccc2)o1 -> O=Cc1ccc(-c2ccccc2)o1 + [H][H]: 62, 27, -4.8
- OCc1ccc(-c2ccccc2)o1 + ClCl -> OCc1oc(-c2ccccc2)cc1Cl + Cl: -112, -109, 19.2
- OCc1ccc(-c2ccccc2)o1 + O[N+](=O)[O-] -> O=[N+]([O-])c1cccc(-c2ccc(CO)o2)c1 + O: -127, -120, 21.0
- OCc1ccc(-c2ccccc2)o1 + O[N+](=O)[O-] -> O=[N+]([O-])c1cc(CO)oc1-c1ccccc1 + O: -104, -98, 17.1
- OCc1ccc(-c2ccccc2)o1 + ClCl -> OC(Cl)c1ccc(-c2ccccc2)o1 + Cl: -133, -129, 22.6
- OCc1ccc(-c2ccccc2)o1 + ClCl -> OCc1ccc(-c2cccc(Cl)c2)o1 + Cl: -123, -120, 21.1
- C1CC2NCSC2CN1 + OO -> O=S1CNC2CCNCC21 + O: -213, -208, 36.4
- C1CC2NCSC2CN1 + ClCl -> ClC1NC2CCNCC2S1 + Cl: -133, -130, 22.8
- C1CC2NCSC2CN1 + ClCl -> ClC1CC2NCSC2CN1 + Cl: -136, -133, 23.4
- Brc1nccc(C2CC2)n1 + ClCl -> Clc1cnc(Br)nc1C1CC1 + Cl: -113, -111, 19.4
- Brc1nccc(C2CC2)n1 + Cl -> Clc1nccc(C2CC2)n1 + Br: 1, 1, -0.2
- Brc1nccc(C2CC2)n1 + ClCl -> ClC1CC1c1ccnc(Br)n1 + Cl: -115, -113, 19.8
- Brc1nccc(C2CC2)n1 + [H][H] -> CC(C)c1ccnc(Br)n1: -147, -114, 20.0
- Brc1nccc(C2CC2)n1 + ClCl -> ClC1(c2ccnc(Br)n2)CC1 + Cl: -115, -110, 19.4
- Brc1nccc(C2CC2)n1 + O[N+](=O)[O-] -> O=[N+]([O-])c1cc(C2CC2)nc(Br)n1 + O: -108, -102, 17.9
- Brc1nccc(C2CC2)n1 + O[N+](=O)[O-] -> O=[N+]([O-])c1cnc(Br)nc1C1CC1 + O: -97, -91, 16.0
- Brc1nccc(C2CC2)n1 + [H][H] -> CCCc1ccnc(Br)n1: -141, -108, 18.9